## Geometry, computed (isolated molecules, Å, at the energy minimum)

14
C5H5ClO3
H 0.315 -2.386 1.012
C -1.658 -0.892 -0.252
C -0.748 -0.796 0.899
O 1.556 -0.731 0.233
O 0.372 1.193 0.249
H 1.348 2.915 -0.072
O -0.454 -2.036 1.477
H 2.406 1.457 0.038
C -2.377 -0.971 -1.214
H -1.205 -0.168 1.664
Cl 1.457 1.719 -2.085
H -3.019 -1.044 -2.056
C 0.538 -0.130 0.427
C 1.470 1.870 -0.321

Structure: C#C[C@@H](O)C(=O)OCCl

15
C5H7NOS
H 1.654 1.149 0.842
H -1.520 -1.997 1.370
O 0.657 -1.208 -0.960
S 0.784 1.674 -2.563
H -1.442 -2.674 -0.270
N -0.151 0.050 0.738
C -0.047 -1.106 0.034
H -0.171 -3.042 0.887
H -0.414 3.404 0.570
H -0.706 0.057 1.574
C 0.655 1.204 0.417
C 0.018 2.523 0.136
C 0.459 1.865 -0.896
H 1.080 0.371 -2.429
C -0.857 -2.268 0.551

Structure: CC(=O)N[C@@H]1C=C1S

30
C13H13NO3
H 1.882 0.271 -0.327
C -0.243 1.340 -1.371
C 1.229 -0.974 1.334
O 3.213 -3.728 4.900
C 2.825 -2.077 2.792
C -1.645 2.699 -2.963
C -0.178 0.409 -0.211
H -0.981 3.551 -2.930
H -1.942 0.979 -4.324
H 3.836 -2.282 3.106
C -2.934 2.873 -3.712
C -1.623 1.837 -1.738
C 1.002 -0.065 0.212
H -2.017 2.368 -0.864
C 2.546 -1.234 1.726
H -1.111 0.148 0.272
O 0.754 1.689 -1.969
C -1.818 2.052 -4.304
N 2.044 -3.563 4.585
C 0.443 -2.440 3.095
H -2.273 0.965 -1.869
H -1.274 2.461 -5.140
H -0.842 -1.422 1.737
H 3.358 -0.765 1.188
H -0.349 -2.928 3.640
H -3.139 3.836 -4.152
O 1.090 -4.090 5.139
C 1.764 -2.664 3.459
H -3.803 2.348 -3.343
C 0.184 -1.593 2.032

Structure: O=C(/C=C/c1ccc([N+](=O)[O-])cc1)CC1CC1

30
C13H13NO3
H 0.359 -2.455 2.716
H -1.541 3.020 -0.108
H 4.053 0.088 1.060
O -2.948 -1.635 0.040
H -0.680 1.171 -1.548
H 2.356 -0.952 2.555
O 4.884 0.827 -1.048
H -1.999 -2.375 2.486
H -0.230 -1.540 -0.814
C -2.611 1.110 -0.459
H -3.621 0.805 -0.691
C -2.017 0.454 0.752
C -2.246 2.533 -0.766
H -3.010 3.179 -1.170
O 3.557 0.574 -2.741
C 2.155 -0.843 1.498
N 3.833 0.466 -1.556
C -2.165 -1.052 0.759
C 2.826 -0.140 -0.676
C 1.636 -0.586 -1.227
C -0.055 -1.884 1.893
C 3.108 -0.262 0.677
C 0.690 -1.160 -0.390
C -1.389 -1.814 1.788
C 0.928 -1.281 0.983
H 1.470 -0.492 -2.289
H -0.963 0.716 0.866
H -2.508 0.799 1.669
C -1.728 1.418 -1.635
H -2.142 1.311 -2.625

Structure: O=C(/C=C\c1ccc([N+](=O)[O-])cc1)CC1CC1

27
C9H16O2
O 1.141 -0.706 -1.381
H -1.964 -0.676 -3.327
C -0.092 -0.722 2.158
H 1.737 -1.166 1.074
H -0.962 -1.286 2.504
C 0.545 1.474 1.011
H -0.868 -2.581 0.353
C 0.359 2.875 -1.051
C -0.989 -0.533 -2.877
H 1.121 -2.481 2.051
H 1.315 0.964 0.433
C 0.190 -1.368 -1.046
H -1.318 1.028 1.982
H -0.851 0.503 -2.575
C 0.822 -1.672 1.384
H 1.058 2.235 -1.574
H -0.200 -0.812 -3.570
O -0.968 -1.386 -1.726
C 0.028 2.632 0.217
H -1.097 0.189 0.472
H -0.056 3.715 -1.590
C -0.574 0.500 1.381
H 0.705 -3.180 -0.153
H -0.683 3.286 0.713
C 0.160 -2.284 0.150
H 0.433 -0.385 3.056
H 1.010 1.835 1.934

Structure: C=CCCCCCC(=O)OC

16
C5H7BrO2S
C -2.202 -0.607 -0.003
H 2.970 -0.092 0.546
S 1.385 0.562 -1.144
C -0.585 0.774 0.814
C 0.118 -0.199 -0.122
H 0.562 -0.985 0.492
H 3.501 1.290 -0.425
O -0.127 1.637 1.492
O -1.938 0.524 0.781
H -0.880 -1.761 -1.306
Br -2.344 -2.190 1.149
H -3.179 -0.499 -0.455
H -1.206 -0.092 -1.817
H 2.297 1.534 0.860
C -1.030 -0.745 -0.960
C 2.657 0.849 0.099

Structure: CS[C@@H]1C[C@@H](Br)OC1=O